Tautomeric equilibria (calculated, gas phase, 298.15 K, ±2 kJ/mol)

tautomer A: tautomer B; ΔH (A to B) (kJ/mol); ΔG (A to B) (kJ/mol)
CC(=O)Nc1ccnc(Cl)c1: CC(=O)N=c1cc[nH]c(Cl)c1; 81.1; 81.6
CC(=O)Nc1ccnc(Cl)c1: C=C(O)N=c1cc[nH]c(Cl)c1; 154.0; 156.7
CC(=O)Nc1ccnc(Cl)c1: C=C(O)Nc1ccnc(Cl)c1; 97.6; 99.9